# Geometry, calculated (isolated molecules, Å, at the energy minimum)

9
C3H2O3S
H 1.69 -1.65 0.74
S 2.24 -0.48 1.08
H -2.07 0.19 -1.39
O 0.99 1.67 0.24
O -0.12 -1.47 -0.62
O -1.96 1.14 0.39
C 0.96 0.47 0.33
C -1.52 0.44 -0.47
C -0.20 -0.31 -0.29

Structure: O=CC(=O)C(=O)S

22
C9H9NO2S
C 1.23 -0.67 -0.53
H -1.70 1.18 1.03
H 4.85 -1.30 -0.75
N 1.46 0.22 0.42
C -0.05 -0.97 -1.00
C -2.52 -0.64 -0.95
C -1.14 -0.32 -0.45
C -3.68 0.11 -0.38
H -3.55 1.18 -0.53
O -0.12 2.50 2.58
H 1.79 1.92 2.25
O -2.66 -1.50 -1.80
C 0.40 0.85 0.95
H 4.02 0.26 -0.54
H -0.21 -1.71 -1.78
C -0.91 0.63 0.55
H 3.87 -1.00 0.70
H -4.59 -0.22 -0.86
C 0.72 1.84 2.01
C 3.96 -0.80 -0.36
S 2.58 -1.52 -1.26
H -3.75 -0.05 0.70

Structure: CSc1cc(C(C)=O)cc(C=O)n1

50
C18H29N3
H 1.69 -0.54 -0.56
C 1.67 -1.35 -3.25
H 2.49 -2.92 -4.45
H -0.16 -0.38 4.31
H -3.45 -1.99 1.05
H 0.26 -1.16 1.37
H 1.06 0.12 2.25
H 1.07 2.31 2.62
H 1.48 3.73 1.68
H -1.40 -2.54 4.62
H 2.95 1.19 -0.49
H -0.04 1.20 -2.12
H 0.22 1.46 -4.46
C 2.64 1.62 0.47
C -1.33 -2.07 3.63
C -1.10 -0.57 3.78
N 0.74 0.57 -2.05
C 1.68 -1.36 -5.67
H -3.11 0.79 -0.16
C 1.03 -0.10 -3.24
H -3.19 0.21 2.08
H 0.78 0.37 -6.59
H -0.18 3.18 1.74
H 2.88 0.91 1.26
H -1.14 1.23 2.63
H -1.72 -2.21 0.99
N -1.10 1.26 -0.05
C 1.03 -0.12 -5.66
C -2.52 -1.75 1.57
H -1.90 -0.15 4.39
N -2.54 -2.39 2.88
C 1.99 -1.96 -4.46
C -2.18 0.31 0.16
H 3.24 2.51 0.64
C -1.09 0.15 2.43
H 1.92 -1.84 -2.32
H 0.04 -1.03 -0.87
H -2.03 -0.52 -0.53
C 0.23 0.75 0.33
C -2.32 -0.23 1.60
C 0.19 -0.10 1.63
C 0.71 0.50 -4.46
H -3.35 -2.08 3.40
C 0.70 -0.16 -0.81
H 0.98 2.59 -0.42
H 1.93 -1.84 -6.61
C 1.16 1.98 0.47
C 0.86 2.84 1.69
H -0.49 -2.53 3.12
H -1.29 2.11 0.46

Structure: CC(C)[C@@]1(CNc2ccccc2)C[C@@H]2CCNC[C@@H]2CN1

50
C18H29N3
H -1.26 1.50 -1.33
H 1.06 2.46 -0.97
H -1.04 -0.83 -1.96
N -1.45 -0.63 0.27
C -0.98 1.20 -5.27
H 2.41 -0.19 3.37
C 0.03 0.26 -3.28
C -0.48 -1.73 2.29
H -1.06 -3.64 3.11
H -1.17 -1.19 2.94
C -1.14 -1.91 0.92
H 2.17 -1.97 5.11
C -1.07 0.42 -4.13
H 0.83 -0.14 4.15
H 0.28 2.46 -6.49
H -0.12 1.03 2.18
C -0.88 1.66 -0.32
C 0.79 -0.90 2.13
H -2.07 -2.47 1.02
C 1.23 0.89 -3.63
N 0.47 -2.81 4.25
H 1.42 0.44 -1.12
C 1.47 -0.73 3.49
H -2.19 -0.19 0.79
H -2.00 -0.07 -3.88
C 1.73 -2.09 4.12
H 1.47 -1.46 1.49
C -2.05 2.18 0.52
C 0.47 0.44 1.47
H -1.85 1.31 -5.91
H 0.52 3.05 0.61
C 0.62 -0.27 -0.93
H 1.40 0.99 1.29
H 0.62 -3.68 4.73
C -0.32 0.30 0.15
C 0.21 1.85 -5.60
H 2.11 0.75 -3.02
H 0.51 -3.63 2.28
H -0.23 3.64 -0.86
C 1.31 1.68 -4.77
C -0.15 -3.06 2.95
H 2.25 2.16 -5.01
H -2.34 3.17 0.17
H -1.78 2.28 1.58
H -0.48 -2.49 0.27
H 1.10 -1.18 -0.56
H 2.45 -2.64 3.49
C 0.19 2.76 -0.39
N -0.08 -0.57 -2.17
H -2.94 1.55 0.45

Structure: CC(C)[C@@]1(CNc2ccccc2)C[C@H]2CCNC[C@@H]2CN1

50
C18H29N3
C -1.44 -0.79 0.21
C 3.35 0.13 -0.68
H -0.13 1.94 -1.13
C 0.76 -2.09 2.13
H -1.40 0.43 3.08
H -1.32 -0.28 -1.87
N -0.42 1.31 0.89
H -1.24 -1.85 -0.00
H -5.36 1.39 0.09
H -5.43 -0.74 -0.88
H -2.18 -0.76 1.01
C -3.35 1.69 0.09
N 2.22 0.22 0.14
H -0.52 -0.65 4.16
C 4.59 0.49 -0.14
H 0.98 -2.40 3.15
C -2.18 1.39 -0.83
C 5.74 0.46 -0.93
H 2.34 -0.55 -2.45
H 4.65 0.80 0.89
C -3.35 -0.75 -1.44
C 5.67 0.07 -2.26
H 2.45 0.05 1.11
H 1.08 -1.48 -0.43
H -3.13 1.32 1.11
C -4.48 -0.34 -0.51
H 4.36 -0.59 -3.83
C 0.98 -0.40 -0.28
H 1.68 -2.20 1.55
H -4.32 -0.78 0.49
H 6.68 0.74 -0.49
H -3.27 -1.84 -1.47
H -3.61 -0.41 -2.45
C 0.23 -0.66 2.14
N -4.57 1.11 -0.47
H 0.02 -2.78 1.73
C -0.87 1.98 -0.33
H 6.56 0.05 -2.88
H -1.65 -1.33 3.00
H 1.03 0.00 2.50
C -0.16 -0.13 0.73
H -3.48 2.77 0.16
C -2.02 -0.13 -1.04
H 0.70 0.03 -1.24
C 3.28 -0.26 -2.01
C 4.43 -0.28 -2.80
H -2.41 1.84 -1.80
H -1.01 3.04 -0.08
C -0.91 -0.54 3.15
H 0.43 1.75 1.21

Structure: CC(C)[C@@]1(CNc2ccccc2)C[C@H]2CCNC[C@H]2CN1

16
C5H5N5O
C 1.33 2.37 -0.24
N 0.76 1.71 0.85
N -0.18 -2.94 0.78
O 1.83 3.46 -0.08
C -0.37 -0.56 0.72
H 1.74 2.26 -2.31
C -2.21 -2.16 0.47
N -0.92 -1.79 0.66
N -2.29 -3.46 0.47
H 0.82 2.20 1.73
H 0.25 1.42 -1.82
C 1.28 1.64 -1.55
C 0.17 0.51 0.80
N -1.01 -3.91 0.67
H 1.81 0.69 -1.47
H -3.01 -1.45 0.34

Structure: CC(=O)NC#Cn1cnnn1